# Computed binding of pairs of molecules (isolated molecules, best geometry found, against the relaxed molecules far apart, ±0.4 kJ/mol)

pair: interaction energy (kJ/mol), closest contact
N#CC[C@@H]1CS1 with CN: -25, H···H 2.57 Å
C[C@@H](Cl)C(N)=O with C=O: -34, H···O 1.96 Å

18
N#CC[C@@H]1CS1 and CN, interaction energy -25 kJ/mol
N -0.463 -0.239 -2.549
C 0.296 0.164 -1.775
C 1.243 0.646 -0.766
C 2.134 -0.474 -0.279
C 1.624 -1.359 0.789
S 2.938 -0.219 1.319
H 0.671 1.041 0.073
H 1.834 1.454 -1.195
H 2.769 -0.922 -1.032
H 1.912 -2.400 0.767
H 0.637 -1.136 1.172
C -2.332 1.056 0.491
N -1.751 -0.284 0.599
H -1.809 1.609 -0.287
H -3.397 1.069 0.248
H -2.189 1.586 1.431
H -1.852 -0.767 -0.285
H -2.265 -0.824 1.281

16
C[C@@H](Cl)C(N)=O and C=O, interaction energy -34 kJ/mol
C 1.982 1.342 -0.835
C 0.897 1.526 0.210
Cl -0.025 3.029 -0.131
C 0.026 0.278 0.293
N -1.252 0.360 -0.097
O 0.560 -0.749 0.689
H 2.545 0.443 -0.597
H 2.650 2.200 -0.838
H 1.540 1.236 -1.824
H 1.332 1.667 1.195
H -1.830 -0.471 -0.040
H -1.641 1.243 -0.367
C -1.678 -3.039 0.593
O -2.542 -2.280 0.211
H -0.653 -2.688 0.762
H -1.910 -4.097 0.776